Calculated electron affinities of radicals (isolated molecules, 298.15 K, ±0.02 eV):

radical: anion; electron affinity (eV)
N[C](Br)C(=O)OCCl: N[C-](Br)C(=O)OCCl; 1.913
[CH2]C(=O)Oc1cccnc1C(N)=O: [CH2-]C(=O)Oc1cccnc1C(N)=O; 2.546
CC(=O)Oc1cccnc1C([NH])=O: CC(=O)Oc1cccnc1C([NH-])=O; 3.156